Calculated positions (Å) and forces (eV/Å, ±0.009), one bond to hydrogen stretched or pressed. Atoms in the order of the SMILES, hydrogens last

molecule,bond,relaxed length (Å),length (Å),"force on H, away from its neighbour (eV/Å)",energy above the relaxed shape (eV)
C/N=C(/CC1CC1)OC(F)(F)F,C4–H17,1.10,1.31,-3.95,0.53
CS(=O)(=O)[C@@H]1CC[C@@H](CF)C1=O,C6–H17,1.09,0.96,6.44,0.37

C/N=C(/CC1CC1)OC(F)(F)F

C1: at (-3.04, -0.04, -0.31); force (0.00, -0.01, 0.02)
N2: at (-1.72, 0.35, -0.75); force (-0.01, 0.05, -0.04)
C3: at (-0.71, -0.32, -0.44); force (0.20, -0.24, -0.03)
C4: at (0.69, 0.09, -0.79); force (1.70, -2.51, -1.28)
C5: at (1.42, 0.65, 0.40); force (0.12, -0.21, -0.09)
C6: at (2.41, 1.75, 0.18); force (-0.01, 0.00, -0.01)
C7: at (1.10, 2.04, 0.85); force (-0.02, 0.03, -0.04)
O8: at (-0.86, -1.44, 0.42); force (-0.02, 0.03, 0.01)
C9: at (-0.16, -2.56, 0.18); force (0.05, -0.01, -0.02)
F10: at (-0.72, -3.54, 0.87); force (0.00, 0.01, 0.00)
F11: at (-0.16, -2.89, -1.11); force (-0.03, -0.03, 0.02)
F12: at (1.12, -2.48, 0.56); force (-0.04, -0.04, 0.03)
H13: at (-3.29, 0.52, 0.59); force (0.00, 0.00, 0.00)
H14: at (-3.75, 0.24, -1.08); force (0.00, 0.01, -0.01)
H15: at (-3.13, -1.10, -0.10); force (0.01, 0.01, 0.00)
H16: at (0.59, 0.86, -1.56); force (0.09, -0.12, -0.09)
H17: at (1.35, -0.91, -1.32); force (-2.01, 3.04, 1.52)
H18: at (1.67, -0.07, 1.17); force (-0.01, 0.00, 0.01)
H19: at (2.55, 2.11, -0.83); force (-0.01, -0.01, 0.01)
H20: at (3.31, 1.76, 0.79); force (0.00, 0.00, 0.00)
H21: at (0.35, 2.57, 0.28); force (0.00, 0.02, 0.00)
H22: at (1.10, 2.25, 1.91); force (-0.01, -0.01, 0.00)

CS(=O)(=O)[C@@H]1CC[C@@H](CF)C1=O

C1: at (-2.52, -1.14, -1.51); force (-0.01, -0.01, 0.01)
S2: at (-0.86, -0.62, -1.80); force (0.02, -0.04, 0.04)
O3: at (0.02, -1.74, -1.57); force (-0.02, 0.02, -0.01)
O4: at (-0.81, 0.07, -3.06); force (0.01, 0.03, -0.03)
C5: at (-0.56, 0.57, -0.50); force (-0.03, -0.02, 0.09)
C6: at (0.82, 1.21, -0.68); force (-1.47, -0.73, 5.92)
C7: at (1.80, 0.28, 0.07); force (-0.04, -0.02, 0.09)
C8: at (1.00, -0.31, 1.23); force (0.01, 0.01, -0.03)
C9: at (1.22, 0.39, 2.56); force (-0.02, -0.01, 0.01)
F10: at (0.99, 1.75, 2.40); force (0.00, 0.00, 0.00)
C11: at (-0.47, -0.17, 0.83); force (0.00, 0.00, 0.01)
O12: at (-1.41, -0.56, 1.47); force (0.00, 0.00, 0.00)
H13: at (-2.70, -1.94, -2.23); force (0.01, 0.01, 0.00)
H14: at (-2.60, -1.50, -0.49); force (0.00, 0.00, 0.00)
H15: at (-3.18, -0.30, -1.69); force (0.00, 0.00, 0.00)
H16: at (-1.39, 1.27, -0.51); force (-0.01, 0.00, 0.00)
H17: at (1.05, 1.33, -1.60); force (1.55, 0.76, -6.20)
H18: at (0.80, 2.19, -0.20); force (-0.03, -0.01, 0.10)
H19: at (2.12, -0.52, -0.59); force (0.00, 0.01, -0.01)
H20: at (2.67, 0.82, 0.41); force (0.01, 0.00, 0.00)
H21: at (1.20, -1.38, 1.39); force (0.00, 0.00, 0.00)
H22: at (2.25, 0.27, 2.90); force (0.01, 0.00, 0.00)
H23: at (0.53, 0.02, 3.31); force (0.00, 0.00, 0.00)